Geometry of O=C(Cc1cnns1)c1ccsc1, C8H6N2OS2, computed (isolated molecules, Å, at the energy minimum)

19
O=C(Cc1cnns1)c1ccsc1 C8H6N2OS2
O -1.732 0.390 0.176
C -0.518 0.344 0.165
C 0.227 -0.486 -0.863
C -0.613 -1.478 -1.600
C -0.150 -2.589 -2.258
N -1.104 -3.324 -2.893
N -2.289 -2.831 -2.763
S -2.292 -1.439 -1.834
C 0.282 1.132 1.121
C -0.317 1.979 2.100
C 0.611 2.615 2.867
S 2.210 2.196 2.411
C 1.655 1.158 1.183
H 0.668 0.224 -1.569
H 1.060 -1.003 -0.386
H 0.878 -2.913 -2.306
H -1.384 2.092 2.205
H 0.445 3.308 3.675
H 2.363 0.625 0.570

Rotational constants (GHz): 2.335, 0.265, 0.240